## Conformers, calculated (gas phase, atoms numbered as in the SMILES, hydrogens last, machine-learned potential, ±0.4 kJ/mol)

### O=C1N[C@@H](C(F)(F)F)[C@@H]1c1ccco1

conformer  shape                                 relative energy (kJ/mol)
1          N3-C4-C5-F6 -66°; C4-C9-C10-C11 137°  0.00
2          N3-C4-C5-F6 55°; C4-C9-C10-C11 -106°  1.13

### O=C1N[C@@H](C(F)(F)F)[C@H]1c1ccco1

conformer  shape                                  relative energy (kJ/mol)
1          N3-C4-C5-F6 172°; C4-C9-C10-C11 99°    0.00
2          N3-C4-C5-F6 -68°; C4-C9-C10-C11 -103°  5.32

### O=C1N[C@@H](C(F)F)[C@@H]1B(O)O

conformer  shape                                                                                                         relative energy (kJ/mol)
1          N3-C4-C5-F6 -69°; C4-C8-B9-O10 -133°; C8-B9-O10-H16 6°; C8-B9-O11-H17 -180°; hydrogen bond O10-H···O1 2.23 Å  0.00
2          N3-C4-C5-F6 -69°; C4-C8-B9-O10 157°; C8-B9-O10-H16 176°; C8-B9-O11-H17 -177°                                  20.08
3          N3-C4-C5-F6 52°; C4-C8-B9-O10 -18°; C8-B9-O10-H16 -176°; C8-B9-O11-H17 175°                                   24.61

### O=C1N[C@@H](C(F)F)[C@H]1B(O)O

conformer  shape                                                                                                        relative energy (kJ/mol)
1          N3-C4-C5-F6 51°; C4-C8-B9-O10 -54°; C8-B9-O10-H16 -180°; C8-B9-O11-H17 -6°; hydrogen bond O11-H···O1 2.20 Å  0.00
2          N3-C4-C5-F6 -67°; C4-C8-B9-O10 135°; C8-B9-O10-H16 -6°; C8-B9-O11-H17 2°; hydrogen bond O10-H···O1 2.22 Å    11.21
3          N3-C4-C5-F6 56°; C4-C8-B9-O10 134°; C8-B9-O10-H16 -7°; C8-B9-O11-H17 10°; hydrogen bond O10-H···O1 2.18 Å    18.08
4          N3-C4-C5-F6 -73°; C4-C8-B9-O10 -140°; C8-B9-O10-H16 -177°; C8-B9-O11-H17 178°                                26.27
5          N3-C4-C5-F6 -177°; C4-C8-B9-O10 -78°; C8-B9-O10-H16 178°; C8-B9-O11-H17 179°                                 39.76